## Geometry (calculated, isolated molecules, Å, at the energy minimum)

### NN[C@]12C[C@@H](F)CC[C@]13COCC[C@@H]3N2, C10H18FN3O

33
NN[C@]12C[C@@H](F)CC[C@]13COCC[C@@H]3N2 C10H18FN3O
N -1.5914 0.1824 -1.0712
C 1.4720 1.5030 -1.4958
C 0.3578 2.4748 -1.1202
H 2.1539 1.1966 0.5300
C 1.8514 0.5938 -0.3286
C 0.3403 -0.6081 1.5023
H -3.0309 1.5618 -1.0526
H 0.0665 -2.2794 2.8409
F 0.9281 3.7077 -0.7728
H -1.6227 -0.8256 -1.1623
N -2.9423 0.5805 -0.8308
H 1.6439 -2.0646 -0.6240
H -3.1691 0.4506 0.1526
C 0.6519 -0.2821 0.0221
C 0.4175 -2.0852 1.8262
H -1.3072 0.5893 2.0402
H -0.0971 -3.9497 0.8659
H 1.1296 0.8914 -2.3317
H 0.1499 2.2188 0.9709
H -1.3765 2.5515 0.1705
H 0.6027 -1.3564 -1.8614
H 2.7112 -0.0250 -0.5942
O -0.3937 -2.4299 -0.4910
C -0.4408 1.9988 0.0798
C -0.4255 -2.9075 0.8569
H -1.4705 -2.8693 1.1566
H 2.3223 2.0867 -1.8458
H -0.2846 2.6672 -1.9772
H 0.9465 -0.0217 2.1974
C 0.6813 -1.5662 -0.7949
H 1.4654 -2.3922 1.7864
N -1.0448 -0.0929 1.3391
C -0.6950 0.5008 0.0168

Rotational constants (GHz): 1.022, 0.499, 0.432

### OCC/C=C/OC(F)(F)F, C5H7F3O2

17
OCC/C=C/OC(F)(F)F C5H7F3O2
F -2.0703 -1.7329 2.0576
F -3.0369 -0.0169 2.9302
F -3.4588 -0.5865 0.8955
H 2.7288 1.1032 -0.6704
H 1.9167 -0.7975 0.4699
C 2.2933 0.2141 -1.1380
C -0.8435 -0.0222 0.2860
C 0.8275 0.4678 -1.4718
C 0.0379 0.8116 -0.2493
C -2.5057 -0.4928 1.8238
H 0.2164 1.7629 0.2379
H 2.8513 0.0071 -2.0485
H 0.4177 -0.4245 -1.9461
H -1.0914 -0.9911 -0.1236
O -1.5109 0.3331 1.4505
O 2.4606 -0.9217 -0.3119
H 0.7673 1.2864 -2.1919

Rotational constants (GHz): 3.129, 0.528, 0.503

### N[C@H]1COCC[C@H]1OCc1ccc2ccccc2c1, C16H19NO2

38
N[C@H]1COCC[C@H]1OCc1ccc2ccccc2c1 C16H19NO2
O 3.7081 1.5066 1.7594
C 1.5590 2.4012 1.0706
C -4.1710 -3.2748 0.6942
N 3.6173 1.7728 -1.1441
H -4.9043 -1.3348 1.2032
C 1.4420 1.3128 0.0229
H -0.2300 -1.8159 -1.7317
C -2.0667 -1.9470 -0.6018
H 3.0165 2.2583 -1.7990
H 4.6039 0.1116 0.6098
H 2.6056 2.7115 2.9420
H -0.2415 1.4318 -2.7778
C 3.5910 0.4130 0.8667
C -3.0826 -1.2079 0.0553
C 2.4316 1.9189 2.2183
H 0.8761 0.4712 0.4437
C -4.1321 -1.9037 0.7019
C -1.0112 -1.2463 -1.2408
C 2.8310 0.8068 -0.3903
C -1.9869 0.8567 -0.5861
C -2.1301 -3.3615 -0.5926
H 0.5664 2.6692 1.4347
H -4.9764 -3.7972 1.1905
H 1.9450 1.0813 2.7349
C -3.1594 -4.0112 0.0398
H 3.9824 2.4717 -0.5084
H -3.1999 -5.0912 0.0393
C -0.9656 0.1237 -1.2430
H -1.9334 1.9371 -0.5858
H 0.8968 0.1705 -2.2974
H 2.7155 -0.0935 -1.0012
H 2.0002 3.2906 0.6190
H -3.7917 0.7721 0.5451
C 0.1463 0.8747 -1.9252
H -1.3532 -3.9227 -1.0951
C -3.0135 0.2095 0.0455
H 3.0832 -0.4216 1.3659
O 0.7316 1.8554 -1.0828

Rotational constants (GHz): 0.800, 0.178, 0.174

### CC(=O)C/C(=C/C(=O)O)C1CC1, C9H12O3

24
CC(=O)C/C(=C/C(=O)O)C1CC1 C9H12O3
H -1.2740 -1.5749 -0.9496
H -0.1439 -0.8737 -2.7254
C 0.5162 0.5284 -1.1148
H -0.8544 -2.0713 0.6848
H -1.2798 0.0541 2.5011
O -3.2459 -0.5408 0.1318
H -2.7793 0.9456 2.1047
C -0.9647 -1.2063 0.0273
H 0.9281 0.4841 -3.2909
C 2.5755 -0.0608 1.0420
C 1.2650 -0.7134 0.9106
O 3.0524 0.8104 0.3540
C -0.6679 1.0957 -1.8692
C 0.2336 0.1222 -2.5495
H 1.0611 -1.4663 1.6592
H 4.0921 -0.1089 2.1260
H -0.5994 2.1360 -2.1468
H 1.3605 1.1845 -0.9906
C -1.8458 0.5534 1.7148
O 3.2481 -0.5759 2.0985
H -1.6614 0.7591 -1.6158
C 0.3392 -0.4585 -0.0346
H -1.2225 1.3708 1.3492
C -2.1329 -0.3935 0.5833

Rotational constants (GHz): 1.342, 0.609, 0.476

### CC(=O)C/C(=C\C(=O)O)C1CC1, C9H12O3

24
CC(=O)C/C(=C\C(=O)O)C1CC1 C9H12O3
H 1.7410 1.5893 -0.8654
C 2.2140 0.7160 -1.2878
H 1.9828 -1.4636 -1.0768
C 0.0073 0.5187 1.7621
O -3.3425 0.0139 -1.3644
H 1.1762 -1.1547 1.2145
H -4.1473 0.0897 -0.8371
H 2.2921 -0.3216 -3.2537
H -1.4463 -0.0151 3.1929
O 0.2050 1.6112 1.2831
H 3.2802 0.6394 -1.1400
O -2.5421 -0.2236 0.7110
H 0.7937 0.6731 -2.9859
C 1.6237 0.1430 -2.5456
C -0.4102 0.3241 3.1919
H 0.1923 -0.4502 3.6672
C -2.3375 -0.1705 -0.4814
H -1.0619 -0.1488 -2.2346
H -0.3256 1.2584 3.7376
C 1.4057 -0.5622 -1.2434
C 0.1098 -0.5367 -0.5271
C -1.0447 -0.2842 -1.1639
C 0.1887 -0.7625 0.9553
H -0.5546 -1.4829 1.2913

Rotational constants (GHz): 1.047, 0.834, 0.531

### Cc1nsc(Cl)c1C(F)(F)B(O)O, C5H5BClF2NO2S

18
Cc1nsc(Cl)c1C(F)(F)B(O)O C5H5BClF2NO2S
B -1.8202 -0.6242 0.0587
C 0.2672 2.0308 -0.4782
F 0.0570 -1.4883 -1.2463
F -1.1006 0.1423 -2.1332
C 1.5525 0.3371 0.3773
H -2.2979 -1.4127 1.7615
N 2.2541 1.3677 0.8100
S 1.5610 2.7797 0.3382
H 1.2012 -1.6250 1.1519
O -3.0700 -0.2027 -0.2299
C 0.3912 0.6668 -0.3967
O -1.5286 -1.2787 1.2031
C 2.0156 -1.0404 0.7282
H 2.3737 -1.5634 -0.1562
H -3.1231 0.2345 -1.0832
C -0.5953 -0.3252 -0.9402
H 2.8234 -0.9596 1.4493
Cl -0.9611 2.9613 -1.2141

Rotational constants (GHz): 0.788, 0.585, 0.417